Computed reaction enthalpies from bond strengths (gas phase, 298.15 K, bond dissociation enthalpies in kcal/mol, machine-learned potential, ±0.6 kcal/mol)

CC(=O)ON1CCC(S(C)(=O)=O)CC1=O + hydrogen fluoride (F) → CS(=O)(=O)C1CCN(F)C(=O)C1 + acetic acid (CC(=O)O): ΔH 16.7 kcal/mol
  broken: N-O in CC(=O)ON1CCC(S(C)(=O)=O)CC1=O 61.3, F-H in hydrogen fluoride (F) 136.3
  formed: N-F in CS(=O)(=O)C1CCN(F)C(=O)C1 71.6, O-H in acetic acid (CC(=O)O) 109.3

CC(C)(C)C1CCN(Cc2ccccc2)C(=O)C1 + hydrogen sulfide (S) → O=C1CC(S)CCN1Cc1ccccc1 + isobutane (CC(C)C): ΔH 3.8 kcal/mol
  broken: C-C in CC(C)(C)C1CCN(Cc2ccccc2)C(=O)C1 84.3, S-H in hydrogen sulfide (S) 90.9
  formed: C-S in O=C1CC(S)CCN1Cc1ccccc1 74.6, C-H in isobutane (CC(C)C) 96.8